Conformers (computed, gas phase, atoms numbered as in the SMILES, hydrogens last, machine-learned potential, ±0.1 kcal/mol)

**C[Si](C)(C)[C@H]1CC[C@H](NN)C1**

conformer: shape | relative energy (kcal/mol)
1: C1-Si2-C5-C6 60°; C7-C8-N9-N10 172°; C8-N9-N10-H28 -29° | 0.00
2: C1-Si2-C5-C6 175°; C7-C8-N9-N10 74°; C8-N9-N10-H28 31° | 0.78
3: C1-Si2-C5-C6 176°; C7-C8-N9-N10 171°; C8-N9-N10-H28 -31° | 0.89
4: C1-Si2-C5-C6 61°; C7-C8-N9-N10 72°; C8-N9-N10-H28 85° | 0.90
5: C1-Si2-C5-C6 62°; C7-C8-N9-N10 64°; C8-N9-N10-H28 -31° | 1.40

**C[Si](C)(C)[C@H]1CC[C@@H](NN)C1**

1: C1-Si2-C5-C6 -177°; C7-C8-N9-N10 -171°; C8-N9-N10-H28 31° | 0.00
2: C1-Si2-C5-C6 -59°; C7-C8-N9-N10 -73°; C8-N9-N10-H28 -31° | 0.09
3: C1-Si2-C5-C6 -177°; C7-C8-N9-N10 177°; C8-N9-N10-H28 -30° | 0.67
4: C1-Si2-C5-C6 62°; C7-C8-N9-N10 -174°; C8-N9-N10-H28 -156° | 0.92
5: C1-Si2-C5-C6 -178°; C7-C8-N9-N10 -71°; C8-N9-N10-H28 155° | 1.07